**Conformers, calculated (gas phase, atoms numbered as in the SMILES, hydrogens last, machine-learned potential, ±0.4 kJ/mol)**

NCC/C=C\ON=O:

conformer	shape	energy above the lowest (kJ/mol)
1	H9-N1-C2-C3 -60°; N1-C2-C3-C4 -63°; C2-C3-C4-C5 105°; C4-C5-O6-N7 177°; C5-O6-N7-O8 -180°	0.00
2	H9-N1-C2-C3 -70°; N1-C2-C3-C4 -64°; C2-C3-C4-C5 -129°; C4-C5-O6-N7 177°; C5-O6-N7-O8 -179°	2.09
3	H9-N1-C2-C3 -59°; N1-C2-C3-C4 66°; C2-C3-C4-C5 -118°; C4-C5-O6-N7 180°; C5-O6-N7-O8 180°	2.20
4	H9-N1-C2-C3 57°; N1-C2-C3-C4 -178°; C2-C3-C4-C5 -116°; C4-C5-O6-N7 -179°; C5-O6-N7-O8 180°	2.82
5	H9-N1-C2-C3 -170°; N1-C2-C3-C4 -60°; C2-C3-C4-C5 -105°; C4-C5-O6-N7 -178°; C5-O6-N7-O8 179°	2.88

NCC/C=C\c1ccc(N)cc1:

conformer	shape	energy above the lowest (kJ/mol)
1	H13-N1-C2-C3 61°; N1-C2-C3-C4 65°; C2-C3-C4-C5 -125°; C4-C5-C6-C7 -42°; C8-C9-N10-H23 -156°	0.00
2	H13-N1-C2-C3 55°; N1-C2-C3-C4 -68°; C2-C3-C4-C5 133°; C4-C5-C6-C7 38°; C8-C9-N10-H23 -27°	1.32
3	H13-N1-C2-C3 179°; N1-C2-C3-C4 178°; C2-C3-C4-C5 -105°; C4-C5-C6-C7 -147°; C8-C9-N10-H23 27°	2.13
4	H13-N1-C2-C3 -59°; N1-C2-C3-C4 -179°; C2-C3-C4-C5 -137°; C4-C5-C6-C7 -36°; C8-C9-N10-H23 27°	2.53
5	H13-N1-C2-C3 66°; N1-C2-C3-C4 -178°; C2-C3-C4-C5 -134°; C4-C5-C6-C7 -38°; C8-C9-N10-H23 27°	3.39

NCC/C=C/c1cccs1:

conformer	shape	energy above the lowest (kJ/mol)
1	H11-N1-C2-C3 -53°; N1-C2-C3-C4 63°; C2-C3-C4-C5 -115°; C4-C5-C6-C7 175°	0.00
2	H11-N1-C2-C3 64°; N1-C2-C3-C4 -179°; C2-C3-C4-C5 -117°; C4-C5-C6-C7 179°	2.92
3	H11-N1-C2-C3 172°; N1-C2-C3-C4 -64°; C2-C3-C4-C5 -124°; C4-C5-C6-C7 -178°	3.18
4	H11-N1-C2-C3 178°; N1-C2-C3-C4 -66°; C2-C3-C4-C5 112°; C4-C5-C6-C7 -1°	4.12
5	H11-N1-C2-C3 -179°; N1-C2-C3-C4 70°; C2-C3-C4-C5 14°; C4-C5-C6-C7 -177°	5.36

NCC/C=C\c1cccs1:

conformer	shape	energy above the lowest (kJ/mol)
1	H11-N1-C2-C3 64°; N1-C2-C3-C4 -65°; C2-C3-C4-C5 111°; C4-C5-C6-C7 -35°	0.00
2	H11-N1-C2-C3 -55°; N1-C2-C3-C4 65°; C2-C3-C4-C5 -115°; C4-C5-C6-C7 -45°	5.54
3	H11-N1-C2-C3 -57°; N1-C2-C3-C4 -180°; C2-C3-C4-C5 -100°; C4-C5-C6-C7 31°	6.13
4	H11-N1-C2-C3 -58°; N1-C2-C3-C4 67°; C2-C3-C4-C5 -138°; C4-C5-C6-C7 -32°	6.19
5	H11-N1-C2-C3 173°; N1-C2-C3-C4 59°; C2-C3-C4-C5 100°; C4-C5-C6-C7 -29°	6.41

Nc1ccc(/C=C/CC2CC2)cc1:

conformer	shape	energy above the lowest (kJ/mol)
1	H14-N1-C2-C3 -157°; C4-C5-C6-C7 -6°; C6-C7-C8-C9 -120°; C7-C8-C9-C10 -82°	0.00
2	H14-N1-C2-C3 27°; C4-C5-C6-C7 11°; C6-C7-C8-C9 4°; C7-C8-C9-C10 -84°	1.13
3	H14-N1-C2-C3 -27°; C4-C5-C6-C7 -165°; C6-C7-C8-C9 122°; C7-C8-C9-C10 -83°	1.67
4	H14-N1-C2-C3 26°; C4-C5-C6-C7 -167°; C6-C7-C8-C9 -117°; C7-C8-C9-C10 153°	1.69
5	H14-N1-C2-C3 158°; C4-C5-C6-C7 -7°; C6-C7-C8-C9 107°; C7-C8-C9-C10 29°	3.17

Nc1ccc(/C=C\CC2CC2)cc1:

conformer	shape	energy above the lowest (kJ/mol)
1	H14-N1-C2-C3 26°; C4-C5-C6-C7 -142°; C6-C7-C8-C9 -110°; C7-C8-C9-C10 -154°	0.00
2	H14-N1-C2-C3 -157°; C4-C5-C6-C7 31°; C6-C7-C8-C9 -103°; C7-C8-C9-C10 35°	0.04
3	H14-N1-C2-C3 27°; C4-C5-C6-C7 36°; C6-C7-C8-C9 138°; C7-C8-C9-C10 -82°	0.05
4	H14-N1-C2-C3 -157°; C4-C5-C6-C7 142°; C6-C7-C8-C9 -130°; C7-C8-C9-C10 154°	0.34